**Bond dissociation enthalpies of NN=C[N+](=O)[O-], calculated (gas phase, 298.15 K, machine-learned potential, ±0.018 eV)**

bond: radicals formed | bond dissociation enthalpy (eV)
- C-N: [CH]=NN + O=[N+][O-] | 2.792
- N-N: [NH2] (amino radical) + [N]=C[N+](=O)[O-] | 3.191
- N-H: [NH]N=C[N+](=O)[O-] + [H] (hydrogen atom) | 4.177
- C-H: NN=[C][N+](=O)[O-] + [H] (hydrogen atom) | 4.892